Computed electron affinities of radicals (gas phase, 298.15 K, ±0.5 kcal/mol)

radical	anion	electron affinity (kcal/mol)
CC(=O)[C]1COO1	CC(=O)[C-]1COO1	36.5
[CH2]C(=O)OC1COO1	[CH2-]C(=O)OC1COO1	53.0
[CH2]C(=O)C1COO1	[CH2-]C(=O)C1COO1	53.3
[CH2]C(=O)CC1COO1	[CH2-]C(=O)CC1COO1	53.8
CC(=O)[CH]C1COO1	CC(=O)[CH-]C1COO1	56.2